**Calculated conformers (isolated molecules, atoms numbered as in the SMILES, hydrogens last, machine-learned potential, ±0.4 kJ/mol)**

**N#Cc1ccc(-c2ccnc(O)c2)cc1**

conformer: shape | relative energy (kJ/mol)
1: C5-C6-C7-C8 -38°; N10-C11-O12-H20 0° | 0.0
2: C5-C6-C7-C8 140°; N10-C11-O12-H20 180° | 21.6

**C[C@@](N)(CS(N)(=O)=O)ONc1nc(Br)c(O)nc1CC(=O)O**

1: C1-C2-N3-H26 57°; C1-C2-C4-S5 73°; C2-C4-S5-N6 79°; C4-S5-N6-H30 122°; C1-C2-O9-N10 168°; hydrogen bond N6-H···O21 1.92 Å; hydrogen bond O22-H···O8 2.22 Å | 0.0
2: C1-C2-N3-H26 -168°; C1-C2-C4-S5 72°; C2-C4-S5-N6 78°; C4-S5-N6-H30 148°; C1-C2-O9-N10 64°; hydrogen bond N10-H···O21 2.03 Å | 2.6
3: C1-C2-N3-H26 -53°; C1-C2-C4-S5 164°; C2-C4-S5-N6 161°; C4-S5-N6-H30 -108°; C1-C2-O9-N10 66°; hydrogen bond N3-H···O8 2.22 Å; hydrogen bond O22-H···O7 1.90 Å | 4.6
4: C1-C2-N3-H26 -58°; C1-C2-C4-S5 64°; C2-C4-S5-N6 167°; C4-S5-N6-H30 140°; C1-C2-O9-N10 -166°; hydrogen bond N6-H···O21 2.28 Å; hydrogen bond N10-H···O7 1.95 Å | 7.7
5: C1-C2-N3-H26 -54°; C1-C2-C4-S5 59°; C2-C4-S5-N6 -176°; C4-S5-N6-H30 -118°; C1-C2-O9-N10 -44°; hydrogen bond N10-H···O7 2.00 Å | 22.6

**NCSSCCc1ccccc1**

1: H13-N1-C2-S3 -66°; N1-C2-S3-S4 58°; C2-S3-S4-C5 92°; S3-S4-C5-C6 -115°; S4-C5-C6-C7 68° | 0.0
2: H13-N1-C2-S3 -57°; N1-C2-S3-S4 -57°; C2-S3-S4-C5 -95°; S3-S4-C5-C6 63°; S4-C5-C6-C7 177° | 3.6
3: H13-N1-C2-S3 -55°; N1-C2-S3-S4 -60°; C2-S3-S4-C5 98°; S3-S4-C5-C6 -147°; S4-C5-C6-C7 73° | 4.1
4: H13-N1-C2-S3 -64°; N1-C2-S3-S4 59°; C2-S3-S4-C5 -97°; S3-S4-C5-C6 -69°; S4-C5-C6-C7 179° | 4.8
5: H13-N1-C2-S3 -62°; N1-C2-S3-S4 58°; C2-S3-S4-C5 86°; S3-S4-C5-C6 -172°; S4-C5-C6-C7 66° | 6.5

**C#C[C@@H]1CN[C@@H](C(N)=O)[C@@H](Cl)C[C@H]1OC(F)(F)F**

1: N5-C6-C7-N8 -4°; C6-C7-N8-H25 -1°; C12-C13-O14-C15 -103°; C13-O14-C15-F16 177° | 0.0
2: N5-C6-C7-N8 -17°; C6-C7-N8-H25 1°; C12-C13-O14-C15 -107°; C13-O14-C15-F16 -61° | 0.6
3: N5-C6-C7-N8 -16°; C6-C7-N8-H25 -174°; C12-C13-O14-C15 -98°; C13-O14-C15-F16 57° | 1.6
4: N5-C6-C7-N8 16°; C6-C7-N8-H25 169°; C12-C13-O14-C15 -98°; C13-O14-C15-F16 177° | 8.7
5: N5-C6-C7-N8 -15°; C6-C7-N8-H25 -5°; C12-C13-O14-C15 -157°; C13-O14-C15-F16 162° | 11.4